**Computed enthalpies of isomers of C15H29BN2O5 (isolated molecules, 298.15 K, ±0.3 kcal/mol)**

isomer	ΔH relative to the lowest isomer listed (kcal/mol)
NC(=O)[C@H]1CC[C@@H]2OC[C@H](B(O)O)C[C@H](CCO)C[C@@H]2CNC1	0.0
NC(=O)[C@H]1CC[C@H]2OC[C@@H](B(O)O)C[C@@H](CCO)C[C@@H]2CNC1	4.1
NC(=O)[C@H]1CC[C@H]2OC[C@H](B(O)O)C[C@H](CCO)C[C@@H]2CNC1	4.5
NC(=O)[C@H]1CC[C@H]2OC[C@H](B(O)O)C[C@H](CCO)C[C@H]2CNC1	5.8